**Geometry (calculated, isolated molecules, Å, at the energy minimum)**

28
C9H16O2S
C -2.093 -1.403 -2.461
H -0.036 -1.622 -2.974
H 0.180 -0.566 3.357
H 1.466 1.478 3.417
C 1.572 1.880 1.305
H 2.347 0.265 2.500
C -0.615 -1.157 -2.176
H 0.942 -1.815 -0.844
O 0.341 -0.905 1.368
S -0.241 0.632 -2.201
H -0.675 0.608 2.353
C -0.394 -0.556 0.216
C -0.135 -1.639 -0.816
C 0.246 0.021 2.441
O -2.954 -0.694 -1.594
H 2.527 2.406 1.366
H -2.303 -1.150 -3.505
H 1.756 1.964 -0.829
C 0.021 0.802 -0.399
H -2.731 0.237 -1.707
H -0.660 1.584 -0.060
C 1.470 0.915 2.480
H -2.316 -2.460 -2.317
C 1.450 1.235 -0.077
H 0.795 2.645 1.397
H -0.623 -2.571 -0.529
H 2.124 0.381 -0.169
H -1.460 -0.516 0.456

Structure: OC[C@@H]1C[C@H]2OCCCC[C@H]2S1

25
C8H15NO
H -0.005 -0.887 2.488
H -0.792 -1.643 0.161
O -0.484 1.038 -1.506
H -2.335 -0.634 1.617
H -1.605 1.426 -3.135
H -0.783 -0.147 -3.183
H 2.952 -0.728 -0.085
H 0.352 2.011 1.611
C 0.718 0.983 1.660
H 1.592 0.989 2.315
C 1.040 -0.975 -1.269
H -0.773 0.543 3.159
H 1.631 -1.535 0.777
C -1.319 0.560 -2.544
C -1.510 -0.047 1.214
C 0.018 0.020 -0.682
C 1.872 -0.786 0.023
N -1.059 -0.686 -0.019
H 1.650 1.347 -0.256
H -2.207 0.071 -2.145
C -0.390 0.105 2.235
H 1.540 -0.533 -2.128
H -1.909 0.936 0.952
C 1.122 0.546 0.262
H 0.684 -1.973 -1.521

Structure: CO[C@@]12CC[C@@H]1CCCN2